Computed geometry (isolated molecules, Å, at the energy minimum):

**Cc1nncc2cc(C(N)=O)ccc12, C10H9N3O**

23
Cc1nncc2cc(C(N)=O)ccc12 C10H9N3O
C 3.209 -1.597 -0.182
C 1.750 -1.687 -0.504
N 1.353 -2.796 -1.083
N 0.040 -2.973 -1.421
C -0.820 -2.027 -1.157
C -0.488 -0.799 -0.528
C -1.437 0.205 -0.245
C -1.035 1.373 0.361
C -1.979 2.495 0.673
N -3.297 2.160 0.773
O -1.584 3.637 0.801
C 0.326 1.569 0.685
C 1.257 0.595 0.426
C 0.859 -0.613 -0.188
H 3.671 -0.754 -0.696
H 3.364 -1.458 0.888
H 3.695 -2.515 -0.496
H -1.844 -2.228 -1.450
H -2.467 0.050 -0.542
H -3.911 2.888 1.091
H -3.562 1.213 0.970
H 0.606 2.509 1.139
H 2.294 0.752 0.686

Rotational constants (GHz): 1.693, 0.422, 0.342

**Cc1nnccc1CP(C)C, C8H13N2P**

24
Cc1nnccc1CP(C)C C8H13N2P
C -2.659 0.657 -0.252
C -1.773 0.489 0.944
N -2.402 0.283 2.101
N -1.713 0.124 3.233
C -0.389 0.184 3.190
C 0.332 0.401 2.019
C -0.369 0.558 0.842
C 0.325 0.752 -0.468
P 0.438 -0.837 -1.429
C 1.733 -1.680 -0.441
C 1.475 -0.222 -2.814
H -2.553 1.656 -0.678
H -2.404 -0.064 -1.029
H -3.692 0.513 0.051
H 0.109 0.051 4.141
H 1.413 0.446 2.039
H -0.220 1.462 -1.094
H 1.332 1.145 -0.307
H 2.031 -2.594 -0.956
H 1.331 -1.962 0.531
H 2.614 -1.052 -0.298
H 2.355 0.316 -2.457
H 1.800 -1.067 -3.420
H 0.886 0.438 -3.449

Rotational constants (GHz): 1.841, 0.609, 0.510